Hydrogenation of the C=O bond with [H][H] by substituent (calculated, gas phase, 298.15 K, ±0.7 kcal/mol)

| substituent | molecule | product | reaction enthalpy (kcal/mol) |
| --- | --- | --- | --- |
| mercapto | C=CC(S)C=O | C=CC(S)CO | -19.4 |
| propynyl | C=CC(C#CC)C=O | C=CC(C#CC)CO | -19.3 |
| 4-methylphenyl | C=CC(C=O)c1ccc(C)cc1 | C=CC(CO)c1ccc(C)cc1 | -18.7 |
| phenyl | C=CC(C=O)c1ccccc1 | C=CC(CO)c1ccccc1 | -18.6 |
| isopropyl | C=CC(C=O)C(C)C | C=CC(CO)C(C)C | -17.2 |